Calculated enthalpies of isomers of C9H8 (gas phase, 298.15 K, ±0.4 kcal/mol)

| isomer | relative enthalpy (kcal/mol) |
| --- | --- |
| propynylbenzene (CC#Cc1ccccc1) | 0.0 |
| (4-methylphenyl)acetylene (C#Cc1ccc(C)cc1) | 1.9 |
| propargylbenzene (C#CCc1ccccc1) | 7.1 |
| C#CC1=C[C@H](C#CC)C1 | 75.7 |
| C#C/C=C\[C@H]1C[C@H]1C#C | 77.0 |